Computed bonds broken and formed (gas phase, 298.15 K, bond dissociation enthalpies in kJ/mol, machine-learned potential, ±2 kJ/mol):

C#CCCOC1CCC1 + CCl (chloromethane) → C (methane) + C#CC(Cl)COC1CCC1: ΔH -6 kJ/mol
  broken: H-C in C#CCCOC1CCC1 378, C-Cl in CCl (chloromethane) 350
  formed: H-C in C (methane) 438, C-Cl in C#CC(Cl)COC1CCC1 296